Conformers (calculated, gas phase, atoms numbered as in the SMILES, hydrogens last, machine-learned potential, ±0.1 kcal/mol):

CC(=O)Nc1ccc2cc(OC(C)=O)ccc2c1N(C)C:

{"conformer": "1", "shape": "C1-C2-N4-C5 178°; C2-N4-C5-C6 1°; C9-C10-O11-C12 -124°; C10-O11-C12-C13 180°; C17-C18-N19-C20 -68°", "relative_energy_kcal_per_mol": 0.00}
{"conformer": "2", "shape": "C1-C2-N4-C5 177°; C2-N4-C5-C6 1°; C9-C10-O11-C12 121°; C10-O11-C12-C13 178°; C17-C18-N19-C20 -69°", "relative_energy_kcal_per_mol": 0.03}
{"conformer": "3", "shape": "C1-C2-N4-C5 -176°; C2-N4-C5-C6 -3°; C9-C10-O11-C12 -122°; C10-O11-C12-C13 179°; C17-C18-N19-C20 69°", "relative_energy_kcal_per_mol": 0.06}
{"conformer": "4", "shape": "C1-C2-N4-C5 -177°; C2-N4-C5-C6 -1°; C9-C10-O11-C12 -60°; C10-O11-C12-C13 -179°; C17-C18-N19-C20 -69°", "relative_energy_kcal_per_mol": 0.40}

CC(=O)Nc1ccc2ccc(Cl)cc2c1:

{"conformer": "1", "shape": "C1-C2-N4-C5 177°; C2-N4-C5-C6 -177°", "relative_energy_kcal_per_mol": 0.00}
{"conformer": "2", "shape": "C1-C2-N4-C5 -178°; C2-N4-C5-C6 -2°", "relative_energy_kcal_per_mol": 0.61}